Calculated geometry (isolated molecules, Å, at the energy minimum)

**O=CCNC(=O)c1cccc(C2CC2)c1, C12H13NO2**

Rotational constants (GHz): 1.367, 0.277, 0.240

28
O=CCNC(=O)c1cccc(C2CC2)c1
C 1.8078 2.2717 -2.8116
N 1.5612 1.7280 -1.5103
H -1.1151 -0.9890 -0.6391
H 2.7865 4.0633 -3.6542
C 0.5327 0.1633 0.0327
C -3.2573 -1.9644 0.9313
H -2.1098 -2.4101 2.7617
C 1.0339 0.0614 2.3817
C 1.3276 0.5456 1.1139
C -2.3617 -3.1388 0.6945
H 1.8312 2.2947 -0.7244
H -0.2665 -1.1661 3.5640
C -0.5367 -0.7044 0.2297
H -1.7748 -3.1532 -0.2120
C -0.0449 -0.7942 2.5722
C -0.8449 -1.1911 1.4995
H -2.6842 -4.1059 1.0480
H 2.4045 1.5929 -3.4284
H 1.6511 0.3449 3.2225
C 2.5350 3.5781 -2.6980
C 0.7775 0.6300 -1.3670
H -3.2761 -1.1843 0.1848
O 0.3018 0.0593 -2.3370
H 0.8780 2.4345 -3.3663
C -1.9857 -2.1087 1.7309
O 2.8332 4.0843 -1.6431
H 2.1864 1.1879 0.9774
H -4.1908 -2.1296 1.4468

**O=CCNC(=O)c1cccc(Cl)c1, C9H8ClNO2**

Rotational constants (GHz): 1.069, 0.381, 0.287

21
O=CCNC(=O)c1cccc(Cl)c1
C -1.6234 -2.8114 1.2769
H 0.6463 3.2259 -0.8982
Cl 0.8863 -3.7602 1.5725
H -3.6005 -2.0376 1.0059
H -1.9395 -3.7119 1.7818
O -1.1668 1.4040 -1.3943
O 3.2959 2.1032 0.2119
H 3.1284 3.7161 -0.9788
N 0.9141 1.1706 -0.5671
C 0.1703 -1.4370 0.4094
C -0.3721 0.7683 -0.7208
C -2.1231 -0.7188 0.1857
H 1.4026 2.3730 -2.2201
C -0.2726 -2.5851 1.0511
C -0.7637 -0.4956 -0.0205
C 2.7001 2.7783 -0.5922
H -2.8260 0.0184 -0.1730
H 1.2287 -1.3126 0.2305
C -2.5469 -1.8685 0.8376
H 1.5153 0.7644 0.1305
C 1.3465 2.4166 -1.1287

**O=CCNC(=O)c1cccc([N+](=O)[O-])c1, C9H8N2O4**

Rotational constants (GHz): 0.944, 0.344, 0.257

23
O=CCNC(=O)c1cccc([N+](=O)[O-])c1
C -0.9270 2.0794 -0.8898
H 2.2126 -4.6641 -0.6005
H -0.2480 1.0726 2.7371
H 0.2908 -3.7318 0.7282
C -0.2734 0.4312 0.7072
C -0.8291 2.6746 1.4139
H -1.3961 4.0347 -0.1730
H -0.9441 3.4041 2.2018
N -1.2056 2.4461 -2.2857
C 1.8315 -3.6396 -0.7288
C -0.4345 1.3786 1.7180
H 1.7894 -3.0523 1.3136
O 0.0437 -1.3281 2.2718
C -0.5268 0.7816 -0.6154
C -1.0817 3.0393 0.0967
O 1.9927 -3.0357 -1.7614
H -0.4516 0.0800 -1.4320
O -1.5492 3.5965 -2.5094
H 0.8834 -1.3900 -0.7694
N 0.6395 -1.7450 0.1405
O -1.0751 1.5773 -3.1350
C 0.1471 -0.9473 1.1169
C 1.1113 -3.0621 0.4548

**O=Cc1cccc(C(=O)NCBr)c1, C9H8BrNO2**

Rotational constants (GHz): 1.027, 0.263, 0.220

21
O=Cc1cccc(C(=O)NCBr)c1
O -2.4862 0.9206 -0.7721
N -1.6261 -1.1343 -1.1673
H -3.4932 -0.8611 -1.9642
C -0.4860 1.5204 1.0942
Br -2.0343 -1.0736 -3.9702
H 0.9785 -1.0633 -0.5804
H 0.4951 2.7218 2.5710
H -0.8214 -1.7288 -1.0893
H -2.8272 -2.5255 -2.1187
C -2.6106 -1.4657 -2.1235
C 0.8218 -0.2475 0.1131
C 0.5889 1.8908 1.8875
H 2.6387 1.4762 2.4021
C 1.7897 1.1932 1.7930
C 1.9064 0.1295 0.9051
H 3.9972 -0.2314 1.4471
H -1.4236 2.0555 1.1355
C -1.5829 0.1227 -0.6201
O 3.3671 -1.5402 0.0534
C 3.1875 -0.6010 0.7941
C -0.3794 0.4418 0.2095

**O=Cc1cccc(C(=O)NCCO)c1, C10H11NO3**

Rotational constants (GHz): 1.394, 0.345, 0.284

25
O=Cc1cccc(C(=O)NCCO)c1
C 0.1093 0.0116 -1.5789
H 1.6808 0.1483 0.4006
C -1.6717 -0.9405 -2.9039
C -0.2607 0.4518 0.8940
C 1.6572 1.0494 2.3275
H 1.6096 -0.8614 3.3002
C -2.0112 -0.5100 -0.5636
H -2.6316 -0.5114 0.3209
O 0.2057 0.3851 4.1883
C -0.7038 -0.0255 -0.4541
H -0.4495 0.5017 3.4852
C -2.4923 -0.9708 -1.7802
O -1.0831 0.7617 1.7508
H 1.1131 0.4154 -1.5579
H -3.5010 -1.3498 -1.8539
C -0.3753 -0.4465 -2.8040
C 0.4893 -0.4019 -4.0027
C 1.4533 0.1899 3.5690
O 1.6244 0.0163 -4.0033
N 1.0683 0.5084 1.1081
H -2.0363 -1.2928 -3.8605
H 1.2424 2.0409 2.5127
H 2.7228 1.1554 2.1315
H 0.0273 -0.7868 -4.9286
H 2.2130 0.4617 4.3027

**O=Cc1cccc(C(=O)NCCl)c1, C9H8ClNO2**

Rotational constants (GHz): 1.140, 0.367, 0.289

21
O=Cc1cccc(C(=O)NCCl)c1
H 1.3629 -3.9877 -0.6321
Cl 0.9624 3.3532 2.9075
H -1.1944 2.5247 3.3082
C -0.6470 2.7187 2.3941
H -0.9532 1.1688 -2.2835
C 0.2625 -1.9806 -1.9589
C -0.1926 0.3349 -0.4737
H -1.1114 3.4978 1.8034
C 0.6081 -1.9333 -0.6129
H 0.6969 -0.7830 1.1659
H -0.3095 0.6830 2.0693
C 0.3818 -0.7749 0.1307
H -0.5693 -0.8962 -3.6172
H 0.4413 -2.8862 -2.5248
O 1.5357 -3.1646 1.1967
N -0.5436 1.5439 1.6101
C 1.2159 -3.1176 0.0313
O -0.6511 2.6599 -0.3558
C -0.3041 -0.8663 -2.5706
C -0.5249 0.2859 -1.8318
C -0.4664 1.6195 0.2442